Calculated proton affinity by substituent (gas phase, 298.15 K, ±2 kJ/mol)

substituent	molecule	product	proton affinity (kJ/mol)
cyano	CSC(O)C(=O)OCC#N	CSC(O)C(=O)[OH+]CC#N	713
nitro	CSC(O)C(=O)OC[N+](=O)[O-]	CSC(O)C(=O)[OH+]C[N+](=O)[O-]	722
trifluoromethyl	CSC(O)C(=O)OCC(F)(F)F	CSC(O)C(=O)[OH+]CC(F)(F)F	730
fluoro	CSC(O)C(=O)OCF	CSC(O)C(=O)[OH+]CF	734
chloro	CSC(O)C(=O)OCCl	CSC(O)C(=O)[OH+]CCl	738
bromo	CSC(O)C(=O)OCBr	CSC(O)C(=O)[OH+]CBr	740
mercapto	CSC(O)C(=O)OCS	CSC(O)C(=O)[OH+]CS	757
H	COC(=O)C(O)SC	C[OH+]C(=O)C(O)SC	757
ethynyl	C#CCOC(=O)C(O)SC	C#CC[OH+]C(=O)C(O)SC	760
methoxy	COCOC(=O)C(O)SC	COC[OH+]C(=O)C(O)SC	763
carboxy	CSC(O)C(=O)OCC(=O)O	CSC(O)C(=O)[OH+]CC(=O)O	764
acetoxy	CSC(O)C(=O)OCOC(C)=O	CSC(O)C(=O)[OH+]COC(C)=O	774
isopropyl	CSC(O)C(=O)OCC(C)C	CSC(O)C(=O)[OH+]CC(C)C	774
vinyl	C=CCOC(=O)C(O)SC	C=CC[OH+]C(=O)C(O)SC	774
methoxycarbonyl	COC(=O)COC(=O)C(O)SC	COC(=O)C[OH+]C(=O)C(O)SC	779
cyclopropyl	CSC(O)C(=O)OCC1CC1	CSC(O)C(=O)[OH+]CC1CC1	783
hydroxymethyl	CSC(O)C(=O)OCCO	CSC(O)C(=O)[OH+]CCO	786
acetyl	CSC(O)C(=O)OCC(C)=O	CSC(O)C(=O)[OH+]CC(C)=O	788
phenyl	CSC(O)C(=O)OCc1ccccc1	CSC(O)C(=O)[OH+]Cc1ccccc1	789
benzyl	CSC(O)C(=O)OCCc1ccccc1	CSC(O)C(=O)[OH+]CCc1ccccc1	793